Reaction enthalpies from bond strengths, computed (gas phase, 298.15 K, bond dissociation enthalpies in kcal/mol, machine-learned potential, ±0.5 kcal/mol)

CON1CCN(C(C)(C)C)CC1 + hydrogen, [H][H] → methane, C + CC(C)(C)N1CCN(O)CC1; broken C-O in CON1CCN(C(C)(C)C)CC1 54.2, H-H in hydrogen, [H][H] 104.1; formed C-H in methane, C 104.7, O-H in CC(C)(C)N1CCN(O)CC1 74.9; ΔH 158.3 - 179.6 = -21.3 kcal/mol